## Conformers of CC[C@@H](CN(C)C)N=O (calculated, isolated molecules, atoms numbered as in the SMILES, hydrogens last, ±0.4 kJ/mol)

| conformer | shape | energy above the lowest (kJ/mol) |
| --- | --- | --- |
| 1 | C1-C2-C3-C4 175°; C2-C3-C4-N5 176°; C3-C4-N5-C6 -169°; C2-C3-N8-O9 118° | 0.00 |
| 2 | C1-C2-C3-C4 177°; C2-C3-C4-N5 -57°; C3-C4-N5-C6 -69°; C2-C3-N8-O9 125° | 1.82 |
| 3 | C1-C2-C3-C4 -50°; C2-C3-C4-N5 -51°; C3-C4-N5-C6 170°; C2-C3-N8-O9 138° | 4.21 |
| 4 | C1-C2-C3-C4 57°; C2-C3-C4-N5 44°; C3-C4-N5-C6 -169°; C2-C3-N8-O9 9° | 4.98 |
| 5 | C1-C2-C3-C4 -53°; C2-C3-C4-N5 -176°; C3-C4-N5-C6 73°; C2-C3-N8-O9 110° | 5.60 |